Computed conformers (gas phase, atoms numbered as in the SMILES, hydrogens last, ±0.4 kJ/mol):

**C=C(C)[C@@H]1[C@H]2[C@H](c3ccc(Cl)cc3)[C@@H]12**

conformer	shape	relative energy (kJ/mol)
1	C1-C2-C4-C5 72°; C5-C6-C7-C8 -36°	0.00
2	C1-C2-C4-C5 36°; C5-C6-C7-C8 38°	7.21

**O=C1O[C@H](Br)C[C@@H]1CO**

conformer	shape	relative energy (kJ/mol)
1	C6-C7-C8-O9 177°; C7-C8-O9-H16 52°; hydrogen bond O9-H···O1 2.21 Å	0.00
2	C6-C7-C8-O9 178°; C7-C8-O9-H16 57°; hydrogen bond O9-H···O1 2.15 Å	1.24
3	C6-C7-C8-O9 -60°; C7-C8-O9-H16 -76°	2.03
4	C6-C7-C8-O9 65°; C7-C8-O9-H16 -176°	3.67
5	C6-C7-C8-O9 -52°; C7-C8-O9-H16 -77°	7.22

**CS[C@H]1N[C@H]1[N+](=O)[O-]**

conformer	shape	relative energy (kJ/mol)
1	C1-S2-C3-N4 -155°; N4-C5-N6-O7 -4°	0.00
2	C1-S2-C3-N4 81°; N4-C5-N6-O7 -1°	0.93
3	C1-S2-C3-N4 14°; N4-C5-N6-O7 -170°	9.93
4	C1-S2-C3-N4 -155°; N4-C5-N6-O7 162°	10.69

**CS[C@H]1N[C@@H]1[N+](=O)[O-]**

conformer	shape	relative energy (kJ/mol)
1	C1-S2-C3-N4 68°; N4-C5-N6-O7 -20°	0.00
2	C1-S2-C3-N4 -158°; N4-C5-N6-O7 162°	0.99
3	C1-S2-C3-N4 83°; N4-C5-N6-O7 141°	5.55
4	C1-S2-C3-N4 -151°; N4-C5-N6-O7 -36°	9.32

**CC#CC(=O)CC(=O)COC**

conformer	shape	relative energy (kJ/mol)
1	C3-C4-C6-C7 -169°; C4-C6-C7-O8 -120°; C6-C7-C9-O10 20°; C7-C9-O10-C11 -167°	0.00
2	C3-C4-C6-C7 -164°; C4-C6-C7-O8 -122°; C6-C7-C9-O10 20°; C7-C9-O10-C11 -167°	0.03
3	C3-C4-C6-C7 -33°; C4-C6-C7-O8 125°; C6-C7-C9-O10 -6°; C7-C9-O10-C11 172°	4.85
4	C3-C4-C6-C7 -173°; C4-C6-C7-O8 -116°; C6-C7-C9-O10 30°; C7-C9-O10-C11 78°	5.97

**CP(C)N(C(=O)N(CCO)c1cnc2c(n1)CCC2)c1cnc[nH]1**

conformer	shape	relative energy (kJ/mol)
1	C1-P2-N4-C5 -167°; P2-N4-C5-O6 -12°; N4-C5-N7-C8 160°; C5-N7-C8-C9 -122°; N7-C8-C9-O10 40°; hydrogen bond O10-H···N16 2.01 Å	0.00
2	C1-P2-N4-C5 -156°; P2-N4-C5-O6 -16°; N4-C5-N7-C8 154°; C5-N7-C8-C9 -78°; N7-C8-C9-O10 48°; hydrogen bond O10-H···O6 2.19 Å; hydrogen bond N24-H···O10 2.05 Å	5.29
3	C1-P2-N4-C5 -43°; P2-N4-C5-O6 -21°; N4-C5-N7-C8 152°; C5-N7-C8-C9 -49°; N7-C8-C9-O10 -53°; hydrogen bond N24-H···O10 1.96 Å	6.19
4	C1-P2-N4-C5 151°; P2-N4-C5-O6 120°; N4-C5-N7-C8 -26°; C5-N7-C8-C9 -67°; N7-C8-C9-O10 -73°; hydrogen bond O10-H···N16 1.93 Å; hydrogen bond N24-H···O6 2.16 Å	15.92
5	C1-P2-N4-C5 -144°; P2-N4-C5-O6 -15°; N4-C5-N7-C8 169°; C5-N7-C8-C9 78°; N7-C8-C9-O10 -84°; hydrogen bond O10-H···O6 1.88 Å	17.72